**Dissociation curves (computed, gas phase, molecules kept rigid in the shapes that they have in contact, zero with the same shapes far apart, machine-learned potential, ±0.4 kJ/mol)**

CC(=N)C(N)=O and chloromethane (CCl), C···Cl

distance (Å)	interaction energy (kJ/mol)
3.05	-9
3.25	-17
3.45	-19
3.65	-18
3.85	-16
4.15	-12
4.45	-9
4.95	-6
5.45	-4
6.45	-2
7.45	-1
9.45	0

CC(=N)[N+](=O)[O-] and N-methylacetamide (CNC(C)=O), C···O

distance (Å)	interaction energy (kJ/mol)
2.55	-17
2.75	-31
2.95	-34
3.15	-33
3.35	-29
3.65	-23
3.95	-17
4.45	-11
4.95	-7
5.95	-3
6.95	-2
8.95	-1